**Geometry (calculated, gas phase, Å, at the energy minimum)**

18
C4H8O5Si
H -1.35 3.02 -0.56
H -0.77 -2.61 -1.40
O 0.24 0.91 -0.56
C 0.11 -0.04 1.63
O 1.39 -0.56 1.41
O -1.51 1.42 0.75
H 2.81 0.09 -0.72
O -0.30 -2.14 -0.70
C -0.36 0.81 0.48
C 0.94 -1.87 -1.21
H -2.98 2.61 0.04
Si 2.12 -0.99 0.01
H -0.61 -0.84 1.76
H 3.10 -2.01 0.42
O 1.25 -2.19 -2.32
C -2.04 2.21 -0.32
H -2.19 1.60 -1.21
H 0.12 0.57 2.53

Structure: COC(=O)CO[SiH2]C(=O)O

20
C4H11NO3Si
O 2.19 -1.43 -0.53
C 3.24 -1.46 0.45
H 0.32 -0.22 -1.88
H 4.12 -1.77 -0.09
N -0.78 1.93 1.02
H 3.00 -2.17 1.23
H -0.30 1.08 1.31
Si -2.18 0.59 -0.90
H 0.05 -1.95 -1.71
H 3.37 -0.48 0.88
C -2.17 1.62 0.66
H -1.58 1.36 -2.01
H -2.75 1.14 1.45
O -1.31 -0.79 -0.73
C 1.00 -1.03 -0.06
H -3.56 0.19 -1.22
H -2.69 2.55 0.42
O 0.79 -0.74 1.09
C -0.01 -1.00 -1.19
H -0.75 2.57 1.80

Structure: COC(=O)CO[SiH2]CN